Calculated conformers of COC(=O)CC(=O)C#N (isolated molecules, atoms numbered as in the SMILES, hydrogens last, from a machine-learned potential, ±0.1 kcal/mol)

conformer: shape, ΔE (kcal/mol)
1: C1-O2-C3-O4 0°; O2-C3-C5-C6 173°; C3-C5-C6-O7 115°, 0.00
2: C1-O2-C3-O4 1°; O2-C3-C5-C6 14°; C3-C5-C6-O7 -115°, 0.09
3: C1-O2-C3-O4 -2°; O2-C3-C5-C6 -46°; C3-C5-C6-O7 -53°, 1.35
4: C1-O2-C3-O4 179°; O2-C3-C5-C6 -179°; C3-C5-C6-O7 -111°, 7.95

14
COC(=O)CC(=O)C#N conformer 1, 0.00 kcal/mol
C -1.61 -0.44 1.98
O -0.36 -0.68 1.32
C -0.11 0.14 0.30
O -0.84 1.01 -0.08
C 1.24 -0.15 -0.31
C 1.43 0.65 -1.57
O 2.27 1.51 -1.70
C 0.53 0.30 -2.69
N -0.15 -0.03 -3.56
H -2.43 -0.61 1.29
H -1.65 0.58 2.35
H -1.65 -1.16 2.80
H 1.31 -1.22 -0.53
H 2.03 0.11 0.39

14
COC(=O)CC(=O)C#N conformer 2, 0.09 kcal/mol
C -0.33 2.06 0.87
O -0.09 0.89 0.07
C -0.85 -0.16 0.37
O -1.70 -0.18 1.22
C -0.53 -1.34 -0.53
C 0.75 -1.18 -1.29
O 0.83 -1.09 -2.49
C 1.98 -1.17 -0.47
N 2.93 -1.19 0.20
H -1.35 2.41 0.72
H 0.39 2.80 0.54
H -0.19 1.82 1.92
H -1.34 -1.46 -1.24
H -0.49 -2.23 0.11

14
COC(=O)CC(=O)C#N conformer 3, 1.35 kcal/mol
C 2.34 -0.55 -0.15
O 0.96 -0.31 0.17
C 0.42 0.73 -0.47
O 1.00 1.45 -1.24
C -1.03 0.90 -0.06
C -1.77 -0.41 -0.06
O -1.80 -1.16 -1.01
C -2.50 -0.75 1.18
N -3.06 -0.97 2.16
H 2.44 -0.77 -1.21
H 2.63 -1.41 0.45
H 2.94 0.32 0.09
H -1.51 1.57 -0.77
H -1.06 1.36 0.93

14
COC(=O)CC(=O)C#N conformer 4, 7.95 kcal/mol
C 0.11 -1.66 1.59
O 1.20 -0.99 0.96
C 0.98 0.05 0.14
O 1.90 0.62 -0.37
C -0.46 0.47 -0.09
C -0.48 1.62 -1.06
O -0.78 2.75 -0.76
C -0.14 1.29 -2.46
N 0.06 0.98 -3.55
H 0.55 -2.45 2.18
H -0.45 -0.99 2.24
H -0.56 -2.10 0.85
H -0.92 0.79 0.83
H -1.03 -0.37 -0.50